Electron affinities of radicals (computed, isolated molecules, 298.15 K, ±3 kJ/mol):

{"radical": "O=C(O)[CH]C=Cc1cccc(C2CC2)c1", "anion": "O=C(O)[CH-]C=Cc1cccc(C2CC2)c1", "electron_affinity_kj_per_mol": 194}
{"radical": "[O]C(=O)CC=Cc1cccc(C2CC2)c1", "anion": "O=C([O-])CC=Cc1cccc(C2CC2)c1", "electron_affinity_kj_per_mol": 361}